# Isomers of C7H14FNO (calculated, gas phase, 298.15 K, ±0.8 kJ/mol)

| isomer | relative enthalpy (kJ/mol) |
| --- | --- |
| CCO[C@H]1C[C@@H](F)CCN1 | 2.0 |
| CCO[C@H]1C[C@H](F)CCN1 | 0.0 |